**Deprotonation enthalpies, computed (isolated molecules, 298.15 K, machine-learned potential, ±3 kJ/mol)**

CC(=O)OC1CCN(C=O)CC1

{"ion_formed": "[CH2-]C(=O)OC1CCN(C=O)CC1", "atom": "C", "deprotonation_enthalpy_kj_per_mol": 1519.0}

CC(=O)c1cccc(S(=O)(=O)NCS(C)(=O)=O)c1

{"ion_formed": "CC(=O)c1cccc(S(=O)(=O)[N-]CS(C)(=O)=O)c1", "atom": "N", "deprotonation_enthalpy_kj_per_mol": 1351.4}
{"ion_formed": "CC(=O)c1cccc(S(=O)(=O)N[CH-]S(C)(=O)=O)c1", "atom": "C", "deprotonation_enthalpy_kj_per_mol": 1453.4}
{"ion_formed": "[CH2-]S(=O)(=O)CNS(=O)(=O)c1cccc(C(C)=O)c1", "atom": "C", "deprotonation_enthalpy_kj_per_mol": 1458.2}
{"ion_formed": "[CH2-]C(=O)c1cccc(S(=O)(=O)NCS(C)(=O)=O)c1", "atom": "C", "deprotonation_enthalpy_kj_per_mol": 1459.0}